# Geometry and vibrations, calculated (isolated molecules, Å, at the energy minimum)

## COCCCCCC1CC1, C9H18O

28
COCCCCCC1CC1
C -0.48 -1.66 1.05
C 1.42 -4.56 -0.09
C -0.03 4.32 -1.11
H 0.05 4.65 1.09
H 0.77 -0.76 -0.44
O 1.13 -3.24 0.30
H 2.48 -4.61 -0.34
C -0.26 -0.68 -0.09
C -0.56 0.76 0.31
H -0.47 -3.78 1.48
H -0.87 -3.38 -0.20
H -0.61 5.22 -1.28
H -1.70 3.32 -0.09
H 1.33 3.53 0.45
C 0.37 3.99 0.30
H 0.06 1.04 1.16
H -1.51 -1.58 1.41
C -0.23 -3.10 0.65
H 0.68 4.09 -1.89
H 1.21 -5.27 0.72
H -0.95 1.47 -1.68
H 0.70 1.71 -1.14
H -1.60 0.83 0.66
H -0.90 -0.96 -0.94
C -0.67 3.17 -0.41
C -0.35 1.76 -0.82
H 0.17 -1.41 1.89
H 0.83 -4.86 -0.97

Harmonic vibrations (cm^-1): 33, 52, 64, 96, 118, 129, 142, 219, 248, 272, 294, 354, 416, 443, 559, 737, 768, 781, 817, 838, 872, 912, 928, 959, 995, 1040, 1047, 1065, 1072, 1076, 1091, 1130, 1142, 1161, 1178, 1191, 1203, 1223, 1231, 1238, 1257, 1284, 1299, 1334, 1336, 1337, 1388, 1414, 1426, 1432, 1473, 1480, 1482, 1488, 1497, 1500, 1512, 1514, 1520, 1528, 2966, 2990, 3002, 3009, 3013, 3018, 3032, 3042, 3044, 3060, 3070, 3090, 3138, 3139, 3144, 3149, 3225, 3238
Zero-point energy: 675.9 kJ/mol
Entropy at 298.15 K (vibrations below 60 cm^-1 counted as 60): 461.3 J/(mol K)
Rotational constants (GHz): 4.246, 0.354, 0.345

## COCCCCCC=O, C7H14O2

23
COCCCCCC=O
H 0.30 -0.64 -1.70
H -2.93 2.48 -2.17
H -1.57 1.45 -0.50
H 0.28 -2.21 0.98
C -2.21 2.11 -2.91
H -0.12 0.23 1.21
C -0.32 -0.26 -0.88
O -1.62 0.90 -2.49
O -0.07 -1.18 3.40
H 2.50 -2.33 2.25
H -1.13 -0.98 -0.74
C 1.13 -1.19 3.34
H 2.67 -0.61 2.01
C 1.09 -1.50 0.82
H -1.45 2.88 -3.07
H -2.73 1.91 -3.84
H 1.74 -1.04 4.25
H 1.70 -1.90 0.01
C 0.51 -0.16 0.40
C -0.91 1.07 -1.28
H 1.32 0.55 0.25
C 1.93 -1.41 2.08
H -0.11 1.81 -1.42

Harmonic vibrations (cm^-1): 46, 51, 88, 104, 128, 145, 160, 236, 249, 268, 318, 425, 502, 663, 712, 751, 815, 876, 939, 951, 1000, 1038, 1081, 1083, 1124, 1155, 1176, 1184, 1217, 1224, 1249, 1286, 1298, 1324, 1340, 1361, 1391, 1412, 1424, 1436, 1454, 1482, 1488, 1498, 1500, 1510, 1515, 1532, 1782, 2920, 2965, 2991, 2998, 3015, 3018, 3039, 3042, 3044, 3054, 3068, 3087, 3099, 3138
Zero-point energy: 535.2 kJ/mol
Entropy at 298.15 K (vibrations below 60 cm^-1 counted as 60): 440.5 J/(mol K)
Rotational constants (GHz): 4.593, 0.493, 0.467

## COCCCCCOC, C7H16O2

25
COCCCCCOC
O -1.77 -1.12 -1.99
H -1.29 -0.70 -3.96
H 2.22 3.11 2.96
C 0.31 -0.16 1.70
H -1.14 -2.09 0.34
H -2.20 -2.21 -3.70
H 0.57 -2.33 0.02
C -2.07 -1.17 -3.36
H -0.70 -2.88 -1.98
H 1.17 -0.78 1.94
H -0.87 0.36 -0.03
H -0.54 -0.54 2.28
C 0.59 1.25 2.15
H 1.26 3.72 1.60
C 2.06 3.03 1.88
H 0.24 -1.41 -2.29
H -3.01 -0.64 -3.51
C -0.29 -1.70 -0.22
C -0.58 -1.82 -1.69
O 1.76 1.71 1.51
H 0.72 1.29 3.24
H -0.26 1.91 1.89
H 0.84 0.13 -0.36
C -0.00 -0.27 0.21
H 2.98 3.32 1.37

Harmonic vibrations (cm^-1): 36, 69, 70, 90, 106, 141, 206, 237, 241, 275, 301, 308, 373, 526, 561, 741, 803, 889, 901, 952, 981, 1045, 1077, 1092, 1136, 1145, 1170, 1175, 1184, 1188, 1205, 1233, 1251, 1258, 1294, 1305, 1332, 1336, 1388, 1415, 1426, 1428, 1480, 1481, 1482, 1483, 1499, 1500, 1512, 1512, 1513, 1528, 1528, 2968, 2968, 2990, 2991, 3003, 3003, 3030, 3030, 3044, 3044, 3045, 3064, 3073, 3098, 3137, 3138
Zero-point energy: 598.3 kJ/mol
Entropy at 298.15 K (vibrations below 60 cm^-1 counted as 60): 444.5 J/(mol K)
Rotational constants (GHz): 3.539, 0.511, 0.476

## COCCCCCS(C)(=O)=O, C7H16O3S

27
COCCCCCS(C)(=O)=O
H -2.10 1.95 4.36
H -0.58 -0.96 -1.09
H -0.95 0.71 4.89
S 1.71 -1.52 -2.94
O 3.07 -1.97 -3.05
H 1.02 -3.58 -2.02
C 0.11 0.57 0.25
H -0.35 2.26 4.27
H -2.30 2.34 2.02
O 1.16 -0.65 -3.94
C 1.54 -0.73 -1.36
H -0.36 -2.64 -2.70
H 1.85 -1.46 -0.61
C -1.25 1.18 0.53
H -1.51 1.90 -0.25
C -1.32 1.87 1.87
H -2.02 0.39 0.51
H -0.56 2.66 1.93
C -1.13 1.50 4.16
H -0.11 0.52 -1.90
C 0.68 -2.95 -2.83
O -1.09 0.91 2.88
H 0.87 1.36 0.25
H 2.30 0.06 -1.40
H 0.37 -0.12 1.05
H 0.80 -3.46 -3.78
C 0.16 -0.16 -1.09

Harmonic vibrations (cm^-1): 24, 44, 65, 95, 102, 107, 142, 201, 205, 240, 259, 283, 291, 332, 367, 426, 475, 519, 560, 707, 738, 762, 809, 868, 917, 960, 967, 984, 1041, 1068, 1081, 1095, 1120, 1164, 1174, 1180, 1192, 1235, 1244, 1272, 1290, 1324, 1334, 1340, 1353, 1372, 1390, 1416, 1427, 1453, 1464, 1467, 1482, 1483, 1499, 1500, 1513, 1515, 1529, 2971, 2995, 3008, 3023, 3035, 3040, 3050, 3056, 3063, 3069, 3083, 3098, 3117, 3140, 3168, 3177
Zero-point energy: 613.4 kJ/mol
Entropy at 298.15 K (vibrations below 60 cm^-1 counted as 60): 492.9 J/(mol K)
Rotational constants (GHz): 2.746, 0.274, 0.268